Calculated reaction enthalpies from bond strengths (gas phase, 298.15 K, bond dissociation enthalpies in kcal/mol, ±0.6 kcal/mol)

C=CCOC(C=C)OC + ClCl → Cl + C=CC(OC)OCC=CCl
Broken: H-C in C=CCOC(C=C)OC 112.1, Cl-Cl in ClCl 57.8
Formed: H-Cl in Cl 103.0, C-Cl in C=CC(OC)OCC=CCl 96.1
ΔH = 169.9 - 199.1 = -29.2 kcal/mol

C=CCOC(C=C)OC(F)(F)F + Cl → C=CCl + C=CC(OC)OC(F)(F)F
Broken: C-C in C=CCOC(C=C)OC(F)(F)F 99.6, Cl-H in Cl 103.0
Formed: C-Cl in C=CCl 94.6, C-H in C=CC(OC)OC(F)(F)F 98.6
ΔH = 202.6 - 193.2 = 9.4 kcal/mol

C=CCOC(C=C)c1ccc(C(F)(F)F)cc1 + C → C=CC(OC)c1ccc(C(F)(F)F)cc1 + C=CC
Broken: O-C in C=CCOC(C=C)c1ccc(C(F)(F)F)cc1 72.8, C-H in C 104.7
Formed: O-C in C=CC(OC)c1ccc(C(F)(F)F)cc1 85.5, C-H in C=CC 87.4
ΔH = 177.5 - 172.9 = 4.6 kcal/mol